Conformers of CCc1ccc(C=O)cc1, calculated (isolated molecules, atoms numbered as in the SMILES, hydrogens last, ±0.1 kcal/mol)

conformer	shape	relative energy (kcal/mol)
1	C1-C2-C3-C4 -89°; C5-C6-C7-O8 -180°	0.00
2	C1-C2-C3-C4 180°; C5-C6-C7-O8 -1°	0.71